# Effects of one substituent (calculated, gas phase, 298.15 K, machine-learned potential, ±2 kJ/mol)

## Bond dissociation enthalpy

substituent: molecule; product; bond dissociation enthalpy (kJ/mol)
- methyl: CCOC(=O)NCC(C)C; CCOC(=O)[N]CC(C)C + [H]; 449
- H: COC(=O)NCC(C)C; COC(=O)[N]CC(C)C + [H]; 449
- isopropyl: CC(C)CNC(=O)OCC(C)C; CC(C)C[N]C(=O)OCC(C)C + [H]; 449
- cyclopropyl: CC(C)CNC(=O)OCC1CC1; CC(C)C[N]C(=O)OCC1CC1 + [H]; 450
- amino: CC(C)CNC(=O)OCN; CC(C)C[N]C(=O)OCN + [H]; 450
- acetyl: CC(=O)COC(=O)NCC(C)C; CC(=O)COC(=O)[N]CC(C)C + [H]; 450
- benzyl: CC(C)CNC(=O)OCCc1ccccc1; CC(C)C[N]C(=O)OCCc1ccccc1 + [H]; 450
- formyl: CC(C)CNC(=O)OCC=O; CC(C)C[N]C(=O)OCC=O + [H]; 451
- carbamoyl: CC(C)CNC(=O)OCC(N)=O; CC(C)C[N]C(=O)OCC(N)=O + [H]; 451
- hydroxymethyl: CC(C)CNC(=O)OCCO; CC(C)C[N]C(=O)OCCO + [H]; 452
- methoxy: COCOC(=O)NCC(C)C; COCOC(=O)[N]CC(C)C + [H]; 452
- ethynyl: C#CCOC(=O)NCC(C)C; C#CCOC(=O)[N]CC(C)C + [H]; 453
- methylthio: CSCOC(=O)NCC(C)C; CSCOC(=O)[N]CC(C)C + [H]; 453
- methylsulfonyl: CC(C)CNC(=O)OCS(C)(=O)=O; CC(C)C[N]C(=O)OCS(C)(=O)=O + [H]; 453
- acetamido: CC(=O)NCOC(=O)NCC(C)C; CC(=O)NCOC(=O)[N]CC(C)C + [H]; 455
- fluoro: CC(C)CNC(=O)OCF; CC(C)C[N]C(=O)OCF + [H]; 455
- bromo: CC(C)CNC(=O)OCBr; CC(C)C[N]C(=O)OCBr + [H]; 455
- trifluoromethyl: CC(C)CNC(=O)OCC(F)(F)F; CC(C)C[N]C(=O)OCC(F)(F)F + [H]; 456
- nitro: CC(C)CNC(=O)OC[N+](=O)[O-]; CC(C)C[N]C(=O)OC[N+](=O)[O-] + [H]; 457
- chloro: CC(C)CNC(=O)OCCl; CC(C)C[N]C(=O)OCCl + [H]; 458

## Proton affinity

substituent: molecule; product; proton affinity (kJ/mol)
- cyano: CSc1ccc2nc(C#N)[nH]c2c1; CSc1ccc2[nH+]c(C#N)[nH]c2c1; 906
- fluoro: CSc1ccc2nc(F)[nH]c2c1; CSc1ccc2[nH+]c(F)[nH]c2c1; 918
- formyl: CSc1ccc2nc(C=O)[nH]c2c1; CSc1ccc2[nH+]c(C=O)[nH]c2c1; 923
- methylsulfonyl: CSc1ccc2nc(S(C)(=O)=O)[nH]c2c1; CSc1ccc2[nH+]c(S(C)(=O)=O)[nH]c2c1; 924
- carbamoyl: CSc1ccc2nc(C(N)=O)[nH]c2c1; CSc1ccc2[nH+]c(C(N)=O)[nH]c2c1; 925
- carboxy: CSc1ccc2nc(C(=O)O)[nH]c2c1; CSc1ccc2[nH+]c(C(=O)O)[nH]c2c1; 934
- hydroxy: CSc1ccc2nc(O)[nH]c2c1; CSc1ccc2[nH+]c(O)[nH]c2c1; 935
- chloro: CSc1ccc2nc(Cl)[nH]c2c1; CSc1ccc2[nH+]c(Cl)[nH]c2c1; 936
- methoxy: COc1nc2ccc(SC)cc2[nH]1; COc1[nH]c2cc(SC)ccc2[nH+]1; 953
- acetamido: CSc1ccc2nc(NC(C)=O)[nH]c2c1; CSc1ccc2[nH+]c(NC(C)=O)[nH]c2c1; 960
- acetoxy: CSc1ccc2nc(OC(C)=O)[nH]c2c1; CSc1ccc2[nH+]c(OC(C)=O)[nH]c2c1; 963
- methylthio: CSc1ccc2nc(SC)[nH]c2c1; CSc1ccc2[nH+]c(SC)[nH]c2c1; 964
- vinyl: C=Cc1nc2ccc(SC)cc2[nH]1; C=Cc1[nH]c2cc(SC)ccc2[nH+]1; 971
- hydroxymethyl: CSc1ccc2nc(CO)[nH]c2c1; CSc1ccc2[nH+]c(CO)[nH]c2c1; 973
- methyl: CSc1ccc2nc(C)[nH]c2c1; CSc1ccc2[nH+]c(C)[nH]c2c1; 975
- ethyl: CCc1nc2ccc(SC)cc2[nH]1; CCc1[nH]c2cc(SC)ccc2[nH+]1; 978
- cyclopropyl: CSc1ccc2nc(C3CC3)[nH]c2c1; CSc1ccc2[nH+]c(C3CC3)[nH]c2c1; 979
- phenyl: CSc1ccc2nc(-c3ccccc3)[nH]c2c1; CSc1ccc2[nH+]c(-c3ccccc3)[nH]c2c1; 982
- isopropyl: CSc1ccc2nc(C(C)C)[nH]c2c1; CSc1ccc2[nH+]c(C(C)C)[nH]c2c1; 985
- dimethylamino: CSc1ccc2nc(N(C)C)[nH]c2c1; CSc1ccc2[nH+]c(N(C)C)[nH]c2c1; 996

- H: COC(=O)C(C)=N; COC(=O)C(C)=[NH2+]; 907
- formyl: COC(=O)C(=N)CC=O; COC(=O)C(=[NH2+])CC=O; 913
- methyl: CCC(=N)C(=O)OC; CCC(=[NH2+])C(=O)OC; 918
- methylsulfinyl: COC(=O)C(=N)CS(C)=O; COC(=O)C(=[NH2+])CS(C)=O; 921
- propynyl: CC#CCC(=N)C(=O)OC; CC#CCC(=[NH2+])C(=O)OC; 932
- trimethylsilyl: COC(=O)C(=N)C[Si](C)(C)C; COC(=O)C(=[NH2+])C[Si](C)(C)C; 954